**Geometry, computed (gas phase, Å, at the energy minimum)**

20
C6H12ClN
H -0.520 -2.555 0.665
H 0.958 -2.383 1.612
H 0.209 2.256 -1.976
H 0.612 -1.307 -1.209
H -0.504 0.665 -2.240
H -1.868 1.870 -0.628
H 1.829 1.276 -0.612
Cl -0.220 2.695 0.803
H -1.697 0.291 1.318
C -0.911 1.458 -0.314
H 0.757 0.098 1.482
C 0.019 1.290 -1.510
C 0.009 -1.905 1.365
H 2.069 -1.035 -0.265
N 1.284 0.653 -1.195
H -1.666 -0.519 -0.245
C -1.097 0.141 0.420
H -0.584 -1.841 2.277
C 0.231 -0.530 0.757
C 1.090 -0.618 -0.504

Structure: C[C@H]1CNC[C@H](Cl)C1

20
C6H12ClN
Cl -0.388 -0.601 3.262
C -0.312 -0.452 -1.252
H -0.689 -2.093 0.853
C 0.627 0.335 0.917
H -2.248 -0.161 -0.687
H 1.076 1.166 1.464
H -1.358 0.769 1.639
C 0.399 0.702 -0.549
N -1.544 -0.884 -0.604
H -2.290 -1.479 1.253
H 1.547 1.315 -2.282
C -1.337 -1.215 0.798
H -0.538 -0.187 -2.285
H -0.262 1.576 -0.588
H 2.387 0.189 -1.216
C -0.677 -0.080 1.569
H 0.364 -1.314 -1.281
C 1.710 1.044 -1.239
H 2.209 1.879 -0.747
H 1.325 -0.507 0.974

Structure: C[C@H]1CNC[C@@H](Cl)C1

38
C8H16N6O5S3
H -0.099 -2.136 0.183
H 1.214 -2.003 2.265
H -2.364 -0.940 1.883
C -3.285 2.193 -2.121
C 0.531 -0.068 0.199
O -2.292 3.060 -2.243
O 1.210 1.979 -2.097
H 3.582 -1.411 2.268
N -4.349 2.296 -2.890
N -0.178 0.220 -1.041
H 2.152 0.452 2.390
H -0.526 3.733 -1.584
N -1.974 -0.431 1.104
H 1.616 1.794 0.514
O -0.189 -0.174 2.789
H -2.636 0.145 0.597
C 1.834 0.735 0.397
H 2.416 0.621 -0.517
S -0.623 0.379 1.542
C 2.171 -3.496 1.064
O -0.846 1.791 1.429
H 2.818 -3.860 1.861
N 2.631 0.276 1.516
C 1.752 -2.056 1.319
C 2.966 -1.136 1.411
N -4.354 0.475 -1.265
O -0.781 0.995 -3.248
C 0.838 -1.572 0.196
S -0.121 1.473 -2.078
S -5.320 1.096 -2.435
N -3.261 1.183 -1.201
H 3.583 -1.264 0.515
H 2.718 -3.578 0.123
H -0.964 -0.385 -1.234
H 1.305 -4.156 1.006
H 1.334 -1.753 -0.762
C -1.138 2.848 -1.451
H -1.368 2.676 -0.404

Structure: C[C@H]1CNC[C@](NS(=O)(=O)COc2nnsn2)(S(N)(=O)=O)C1

39
C11H17N5O4S2
C 0.628 -3.333 -2.201
O 3.152 -3.218 -0.527
C 0.042 0.832 0.788
H -1.180 5.349 0.337
C -0.595 -3.010 -2.730
C 0.829 0.932 -0.532
H -0.540 1.637 -1.840
C -0.582 -2.256 -0.635
O 1.902 -1.720 1.025
H -0.204 3.938 -1.572
H 2.503 -4.799 1.255
H 0.870 -0.031 -1.037
S -1.523 0.006 0.564
C -0.787 4.616 1.042
H -1.432 4.613 1.921
N -0.784 -2.887 2.678
H -2.226 -1.938 -1.880
N 1.690 -4.208 1.172
O -2.056 0.243 -0.741
H -0.825 2.139 2.283
C 0.644 -2.845 -0.868
N -1.119 -1.658 0.523
H 0.205 4.948 1.354
H 0.569 0.178 1.486
N 0.346 1.938 -1.456
H 1.230 -3.981 2.045
O -2.321 0.145 1.731
H 1.854 1.179 -0.247
N -1.330 -2.380 -1.762
H 1.179 3.603 -0.540
H -0.996 -3.165 -3.714
H -1.717 2.934 0.096
C -0.712 3.236 0.409
H 0.804 2.547 1.759
S 1.987 -2.910 0.233
H 1.440 -3.835 -2.695
C -0.951 -2.297 1.694
C -0.179 2.214 1.409
C 0.185 3.242 -0.828

Structure: C[C@H]1CNC[C@H](S(=O)(=O)N(C#N)c2[nH]ccc2S(N)(=O)=O)C1

39
C11H17N5O4S2
C 2.032 2.856 -0.876
H -1.212 -2.299 -3.573
O 3.552 0.275 -1.215
H -3.000 -0.632 0.696
C 0.770 0.664 2.627
S 2.743 0.269 -0.041
C -1.039 -1.412 -2.964
H -1.922 0.544 -1.203
C -1.646 -1.574 -1.580
H 0.041 -2.655 -0.817
H 3.429 0.029 2.075
H -2.724 -1.742 -1.667
C -1.910 -0.523 0.678
H -0.682 3.587 0.639
H -0.194 -1.613 1.384
C -1.416 -0.309 -0.750
H -0.344 -0.104 -0.732
N 1.481 0.196 3.414
H -1.680 -1.909 2.316
N 0.004 1.228 1.679
C -1.051 -2.775 -0.858
N 3.759 0.456 1.219
O -2.239 2.049 1.029
C 1.788 1.719 -0.058
C -1.279 -1.758 1.315
O -1.972 0.607 3.041
N -1.643 -2.890 0.473
H -1.470 -0.557 -3.484
O 1.835 -0.805 0.232
C 0.643 1.979 0.668
N 0.203 3.219 0.331
H 4.708 0.229 0.964
H 0.813 4.709 -1.064
S -1.675 0.915 1.687
H -1.275 -3.685 -1.414
H 0.038 -1.255 -2.893
H -1.334 -3.744 0.917
C 1.024 3.749 -0.629
H 2.845 2.964 -1.570

Structure: C[C@H]1CNC[C@@H](S(=O)(=O)N(C#N)c2[nH]ccc2S(N)(=O)=O)C1

39
C12H22N2O2Si
C 0.575 -1.033 -2.164
H -0.455 2.951 2.501
C 1.092 2.013 -1.747
C -0.094 -0.100 3.316
C 0.422 -0.341 0.317
H -0.480 -1.116 3.404
C -2.369 0.532 1.354
C 1.278 -2.678 1.107
H 2.330 -2.508 1.232
C 0.003 2.444 1.650
N 0.367 -0.313 -3.434
H -0.513 0.492 4.132
C 0.346 -1.784 0.691
H -2.651 1.004 0.412
Si -0.534 0.652 1.670
O 1.827 -0.049 0.410
H 0.994 2.879 -2.402
H 0.860 -4.827 1.655
N -0.748 -3.699 1.066
H 1.640 -1.105 -1.941
H -0.396 1.602 -3.901
C -0.558 0.798 -3.182
H -1.179 -0.532 -1.042
H 1.335 2.404 -0.757
H 0.170 -2.046 -2.185
H -2.689 -0.509 1.322
H 0.988 -0.139 3.446
C -0.143 -0.184 -1.103
H 1.959 0.852 0.109
H 0.023 -0.926 -4.157
O -0.869 -2.363 0.659
H -2.922 1.031 2.153
H -0.309 2.969 0.748
H -1.011 1.810 -1.320
H -1.613 0.501 -3.229
H 1.925 1.415 -2.115
C -0.208 1.212 -1.755
C 0.523 -3.859 1.322
H 1.084 2.549 1.758

Structure: C[C@H]1CNC[C@H]1[C@](O)(c1ccno1)[Si](C)(C)C